Enthalpies of isomers, computed (isolated molecules, 298.15 K, from a machine-learned potential, ±0.3 kcal/mol):

C11H11N7O4S2:

isomer                                                relative enthalpy (kcal/mol)
O=CNS(=O)(=O)[C@@H]1S[C@@H](/C=C\Nc2nnon2)Cc2ncncc21  3.1
O=CNS(=O)(=O)[C@@H]1S[C@@H](/C=C/Nc2nnon2)Cc2ncncc21  0.0
O=CNS(=O)(=O)[C@@H]1S[C@H](/C=C\Nc2nnon2)Cc2ncncc21   1.0
O=CNS(=O)(=O)[C@@H]1S[C@H](/C=C/Nc2nnon2)Cc2ncncc21   1.2

C15H22N2O:

isomer                                      relative enthalpy (kcal/mol)
NCc1cccn1CC(=O)[C@@H]1CC[C@H]2CC[C@@H]2C1   4.8
NCc1cccn1CC(=O)[C@@H]1CC[C@H]2CC[C@H]2C1    0.0
NCc1cccn1CC(=O)[C@@H]1CC[C@@H]2CC[C@@H]2C1  0.6
NCc1cccn1CC(=O)[C@@H]1CC[C@@H]2CC[C@H]2C1   5.8

C12H14:

isomer                 relative enthalpy (kcal/mol)
C(=C\C1CCC1)/c1ccccc1  0.0
C(=C/C1CCC1)/c1ccccc1  2.8

C8H9N7:

isomer                       relative enthalpy (kcal/mol)
NCc1cnc(/N=C/c2nc[nH]n2)nc1  0.0
NCc1cnc(/N=C\c2nc[nH]n2)nc1  1.0